**Vibrations of O=C(CC1CC1)O/N=C\c1ccco1, C10H11NO3 (computed, gas phase, harmonic)**

Harmonic vibrations (cm^-1): 20, 49, 67, 75, 93, 140, 144, 203, 219, 275, 349, 372, 500, 528, 553, 568, 608, 651, 679, 768, 777, 796, 817, 853, 858, 885, 902, 904, 911, 925, 963, 970, 996, 1021, 1044, 1053, 1076, 1115, 1134, 1151, 1169, 1187, 1201, 1232, 1235, 1270, 1273, 1340, 1360, 1423, 1440, 1451, 1477, 1518, 1523, 1609, 1678, 1834, 3058, 3098, 3144, 3149, 3183, 3195, 3231, 3245, 3267, 3291, 3299
Zero-point energy: 123.5 kcal/mol
Entropy at 298.15 K (vibrations below 60 cm^-1 counted as 60): 478.6 J/(mol K)
Rotational constants (GHz): 2.522, 0.262, 0.243